Distorted molecules: computed positions (Å) and forces (eV/Å, ±0.009); atoms in the order of the SMILES, hydrogens last

C=CCCC(=O)OCc1ccncc1:

Energy above the relaxed shape: 4.908 eV

{"atoms": ["C", "C", "C", "C", "C", "O", "O", "C", "C", "C", "C", "N", "C", "C", "H", "H", "H", "H", "H", "H", "H", "H", "H", "H", "H", "H", "H"],
 "positions": [[-0.248, 1.786, -1.411], [-1.344, 1.851, -0.702], [-1.416, 2.183, 0.793], [-2.087, 1.307, 1.578], [-1.621, -0.331, 1.285], [-2.134, -1.247, 0.659], [-0.318, -0.378, 1.799], [0.365, -1.526, 1.502], [1.05, -1.326, 0.131], [2.33, -0.885, 0.177], [2.915, -0.73, -1.184], [2.353, -1.144, -2.433], [1.028, -1.668, -2.254], [0.321, -1.81, -1.012], [-0.23, 1.592, -2.365], [0.745, 1.686, -0.826], [-2.29, 2.043, -1.126], [-1.808, 3.281, 1.134], [-0.229, 2.165, 1.259], [-2.125, 1.268, 2.719], [-3.131, 1.006, 1.256], [0.973, -1.592, 2.239], [-0.424, -2.421, 1.629], [2.852, -0.514, 0.914], [3.845, -0.225, -1.161], [0.611, -2.025, -3.207], [-0.629, -2.219, -1.032]],
 "forces": [[2.875, -0.348, 5.728], [-1.13, 2.226, 2.265], [6.357, 5.3, -0.401], [-5.387, -9.538, 3.336], [1.484, 1.578, -0.284], [0.506, 1.997, 1.491], [-3.142, 1.664, -0.173], [-4.521, -2.254, -4.501], [-2.942, -2.901, 2.005], [-1.338, -0.881, -8.797], [-2.505, -1.341, -0.193], [-1.501, 0.348, 4.582], [1.562, 0.253, 0.387], [4.98, 2.15, -1.787], [0.062, -0.726, -5.062], [-1.577, 0.348, -1.18], [-1.032, -0.49, -0.985], [0.931, -2.17, -1.54], [-2.908, 0.334, -1.48], [0.456, 0.951, -1.591], [0.441, 1.479, 0.278], [4.623, -0.868, 4.455], [1.993, 1.556, -0.935], [2.263, 1.523, 4.074], [1.01, 0.182, -0.785], [0.034, 0.202, 0.597], [-1.593, -0.572, 0.492]]}

C=C[C@@H](CC(C)=O)O/C=C/F:

Energy above the relaxed shape: 0.502 eV

{"atoms": ["C", "C", "C", "C", "C", "C", "O", "O", "C", "C", "F", "H", "H", "H", "H", "H", "H", "H", "H", "H", "H", "H"],
 "positions": [[1.885, -0.63, 1.067], [0.574, -0.342, 1.181], [-0.225, 0.423, 0.228], [-1.02, -0.459, -0.725], [-0.076, -1.041, -1.821], [-0.666, -2.268, -2.491], [0.977, -0.617, -2.071], [-1.262, 1.145, 0.888], [-0.815, 2.251, 1.631], [0.414, 2.704, 1.823], [0.667, 3.776, 2.519], [2.433, -1.216, 1.799], [2.437, -0.212, 0.242], [0.029, -0.803, 2.014], [0.376, 1.089, -0.33], [-1.728, 0.152, -1.222], [-1.51, -1.234, -0.175], [-1.631, -2.108, -2.856], [-0.705, -3.143, -1.807], [-0.011, -2.579, -3.352], [-1.605, 2.786, 2.08], [1.322, 2.26, 1.372]],
 "forces": [[-0.679, 0.549, -0.003], [1.238, -1.584, 1.287], [-1.611, -0.304, -0.177], [2.388, -0.091, -0.429], [-4.504, -2.194, 1.59], [2.424, -1.264, -0.539], [3.498, 1.674, -0.843], [0.833, 1.739, 1.201], [-0.484, -0.943, -0.576], [1.287, -2.258, -2.007], [-0.032, 1.466, 1.04], [-0.277, 0.008, -0.148], [0.237, -0.005, -0.144], [0.014, 0.322, -0.274], [0.744, 0.812, -0.715], [-0.917, 0.55, -0.466], [-0.387, -0.543, 0.135], [-1.58, 0.393, -0.425], [0.027, 0.722, -0.14], [-0.601, 0.386, 0.817], [-0.927, 0.264, 0.348], [-0.691, 0.3, 0.47]]}